Conformers of CP(C)c1coc(OC2CCCC2)c1 (calculated, gas phase, atoms numbered as in the SMILES, hydrogens last, machine-learned potential, ±0.4 kJ/mol)

conformer	shape	ΔE (kJ/mol)
1	C1-P2-C4-C5 -131°; O6-C7-O8-C9 -179°; C7-O8-C9-C10 -170°	0.00
2	C1-P2-C4-C5 -130°; O6-C7-O8-C9 -50°; C7-O8-C9-C10 -62°	1.66
3	C1-P2-C4-C5 -130°; O6-C7-O8-C9 51°; C7-O8-C9-C10 66°	2.20
4	C1-P2-C4-C5 -110°; O6-C7-O8-C9 178°; C7-O8-C9-C10 171°	3.82
5	C1-P2-C4-C5 -9°; O6-C7-O8-C9 -178°; C7-O8-C9-C10 -170°	3.85